Calculated positions (nm), relaxed molecules. Atoms in no particular order

O1: at (0.1393, -0.0355, -0.1315)
H2: at (0.0384, 0.2105, 0.0836)
C3: at (-0.0966, 0.1107, -0.1201)
H4: at (-0.1309, -0.0378, 0.0367)
H5: at (0.0840, -0.1497, 0.1574)
O6: at (-0.0180, 0.0842, 0.2297)
H7: at (-0.1268, 0.0472, -0.2030)
H8: at (-0.1807, 0.1741, -0.0924)
C9: at (-0.0075, 0.1145, 0.1135)
C10: at (-0.0517, 0.0265, -0.0020)
H11: at (0.0148, -0.2542, 0.0347)
C12: at (0.0684, -0.0618, -0.0372)
C13: at (0.0923, -0.1796, 0.0529)
H14: at (-0.0150, 0.1734, -0.1549)
H15: at (0.1898, -0.2228, 0.0327)

Bonds of each atom but hydrogen, with their lengths:
O1: C12 0.1209
C3: H7 0.1087, H8 0.1089, C10 0.1518, H14 0.1086
O6: C9 0.1205
C9: H2 0.1105, O6 0.1205, C10 0.1518
C10: C3 0.1518, H4 0.1091, C9 0.1518, C12 0.1532
C12: O1 0.1209, C10 0.1532, C13 0.1502
C13: H5 0.1090, H11 0.1091, C12 0.1502, H15 0.1085

Double bonds: O1=C12, O6=C9

SMILES: CC(=O)[C@H](C)C=O

Atoms in the order of the SMILES: C13, C12, O1, C10, C3, C9, O6


C1: at (-0.0826, 0.0020, -0.0382)
C2: at (-0.1813, -0.0890, 0.0243)
Br3: at (-0.2287, -0.2276, -0.1113)
N4: at (0.2563, 0.1232, -0.0064)
H5: at (-0.1979, -0.2041, 0.1764)
H6: at (0.3238, 0.1830, -0.0505)
H7: at (0.0755, -0.0339, 0.0955)
H8: at (0.2840, 0.0661, 0.0709)
C9: at (0.1325, 0.1139, -0.0618)
O10: at (-0.1304, -0.1475, 0.1381)
H11: at (-0.1147, 0.0563, -0.1261)
H12: at (-0.2771, -0.0403, 0.0407)
C13: at (0.0410, 0.0195, 0.0080)
O14: at (0.0996, 0.1784, -0.1596)

Bonds of each atom but hydrogen, with their lengths:
C1: C2 0.1481, H11 0.1082, C13 0.1331
C2: C1 0.1481, Br3 0.1996, O10 0.1377, H12 0.1087
Br3: C2 0.1996
N4: H6 0.1004, H8 0.1000, C9 0.1359
C9: N4 0.1359, C13 0.1488, O14 0.1217
O10: C2 0.1377, H5 0.0961
C13: C1 0.1331, H7 0.1082, C9 0.1488
O14: C9 0.1217

Double bonds: C1=C13, C9=O14

SMILES: NC(=O)/C=C/[C@H](O)Br

Atoms in the order of the SMILES: N4, C9, O14, C13, C1, C2, O10, Br3